Electron affinities of radicals, computed (isolated molecules, 298.15 K, machine-learned potential, ±0.4 kcal/mol)

radical: anion, electron affinity (kcal/mol)
CC(=O)[CH]C=[N+](C)[O-]: CC(=O)[CH-]C=[N+](C)[O-], 44.0
[CH2]C(=O)CC=[N+](C)[O-]: [CH2-]C(=O)CC=[N+](C)[O-], 49.5
[CH2]C(=O)C=[N+](C)[O-]: [CH2-]C(=O)C=[N+](C)[O-], 56.7
C[N+]([O-])=CC([NH])=O: C[N+]([O-])=CC([NH-])=O, 78.5